## Computed conformers of CO[C@@H](OC(C)=O)O[C@H]1NC[C@@H]2N[C@@H]2O1 (isolated molecules, atoms numbered as in the SMILES, hydrogens last, ±0.1 kcal/mol)

conformer	shape	ΔE (kcal/mol)
1	C1-O2-C3-O4 71°; O2-C3-O4-C5 -169°; C3-O4-C5-C6 -178°; O2-C3-O8-C9 112°; C3-O8-C9-N10 180°	0.00
2	C1-O2-C3-O4 -65°; O2-C3-O4-C5 -163°; C3-O4-C5-C6 -177°; O2-C3-O8-C9 110°; C3-O8-C9-N10 -179°	0.82
3	C1-O2-C3-O4 170°; O2-C3-O4-C5 -167°; C3-O4-C5-C6 -171°; O2-C3-O8-C9 -72°; C3-O8-C9-N10 151°	0.97
4	C1-O2-C3-O4 71°; O2-C3-O4-C5 -167°; C3-O4-C5-C6 -177°; O2-C3-O8-C9 111°; C3-O8-C9-N10 -179°	1.64
5	C1-O2-C3-O4 178°; O2-C3-O4-C5 -163°; C3-O4-C5-C6 -169°; O2-C3-O8-C9 -64°; C3-O8-C9-N10 139°	2.69